Calculated deprotonation enthalpies (isolated molecules, 298.15 K, ±2 kJ/mol)

**C1CC2OCCC2CN1**

ion formed: atom | deprotonation enthalpy (kJ/mol)
- C1CC2OCCC2C[N-]1: N | 1618

**C1CC2OCCC2N1**

- C1CC2OCCC2[N-]1: N | 1611

**C1CC2OCOC2CN1**

- C1CC2OCOC2C[N-]1: N | 1608